**Reaction thermochemistry (computed, gas phase, 298.15 K, ±0.019 eV)**

reaction,type,reaction enthalpy (eV)
OC([SiH3])CBr = [SiH3]C=CBr + water (O),loss of water,0.310
OC([SiH3])CBr + hydrogen chloride (Cl) = OC([SiH3])CCl + hydrogen bromide (Br),exchange of bromine for chlorine,0.105
OC([SiH3])CBr + methane (C) = bromomethane (CBr) + CC(O)[SiH3],exchange of groups with methane,0.259
OC([SiH3])CBr + ammonia (N) = NCC(O)[SiH3] + hydrogen bromide (Br),exchange of bromine for amino,0.194
OC([SiH3])CCl + methane (C) = chloroethane (CCCl) + OC[SiH3],exchange of groups with methane,0.277
OC([SiH3])CCl = O=C([SiH3])CCl + hydrogen ([H][H]),loss of hydrogen from the alcohol,0.920
OC([SiH3])CCl + methane (C) = CC(O)[SiH3] + chloromethane (CCl),exchange of groups with methane,0.259
OC([SiH3])CCl + chlorine (ClCl) = OC([SiH3])C(Cl)Cl + hydrogen chloride (Cl),chlorination of a saturated carbon,-1.158
OCC(O)CB(O)O + methane (C) = ethanol (CCO) + OCCB(O)O,exchange of groups with methane,0.379
OCC(O)CB(O)O = O=C(CO)CB(O)O + hydrogen ([H][H]),loss of hydrogen from the alcohol,0.534
OCC(O)CB(O)O = O=CC(O)CB(O)O + hydrogen ([H][H]),loss of hydrogen from the alcohol,0.775
OCC(O)CB(O)O + methane (C) = CCB(O)O + ethylene glycol (OCCO),exchange of groups with methane,0.496
OCC(O)CC1CO1 = C=C(O)CC1CO1 + water (O),loss of water,0.220
OCC(O)CC1CO1 + water (O) = OCC(O)CC(O)CO,opening of the epoxide with water,-0.967
OCC(O)CC1CO1 = O=CC(O)CC1CO1 + hydrogen ([H][H]),loss of hydrogen from the alcohol,0.846
OCC(O)CC1CO1 + methane (C) = ethanol (CCO) + (2-hydroxyethyl)oxirane (OCCC1CO1),exchange of groups with methane,0.374
OCC(O)CCl = OC=CCCl + water (O),loss of water,0.403
OCC(O)CCl + methane (C) = chloroethane (CCCl) + ethylene glycol (OCCO),exchange of groups with methane,0.313
OCC(O)CCl = C=C(O)CO + hydrogen chloride (Cl),loss of hydrogen chloride,0.516
OCC(O)CCl = OCC=CCl + water (O),loss of water,0.631
OCC(O)CF = OCC=CF + water (O),loss of water,0.565
OCC(O)CF + chlorine (ClCl) = OCC(O)C(F)Cl + hydrogen chloride (Cl),chlorination of a saturated carbon,-1.295
OCC(O)CF = O=C(CO)CF + hydrogen ([H][H]),loss of hydrogen from the alcohol,0.762
OCC(O)CF = OC=CCF + water (O),loss of water,0.369
OCC(O)C[SiH3] + chlorine (ClCl) = OCC(O)(Cl)C[SiH3] + hydrogen chloride (Cl),chlorination of a saturated carbon,-1.583
OCC(O)C[SiH3] = OCC=C[SiH3] + water (O),loss of water,0.542
OCC(O)C[SiH3] = OC=CC[SiH3] + water (O),loss of water,0.353
OCC(O)C[SiH3] = O=C(CO)C[SiH3] + hydrogen ([H][H]),loss of hydrogen from the alcohol,0.527
OCC(O)Cc1ccccc1 + chlorine (ClCl) = OCC(O)C(Cl)c1ccccc1 + hydrogen chloride (Cl),chlorination of a saturated carbon,-1.314
OCC(O)Cc1ccccc1 = OCC=Cc1ccccc1 + water (O),loss of water,0.486
OCC(O)Cc1ccccc1 = O=CC(O)Cc1ccccc1 + hydrogen ([H][H]),loss of hydrogen from the alcohol,0.825
OCC(O)Cc1ccccc1 + chlorine (ClCl) = OC(Cl)C(O)Cc1ccccc1 + hydrogen chloride (Cl),chlorination of a saturated carbon,-1.505
OCC(O)O = O=CC(O)O + hydrogen ([H][H]),loss of hydrogen from the alcohol,0.984
OCC(O)O + methane (C) = ethanol (CCO) + OCO,exchange of groups with methane,0.431
OCC(O)O + methane (C) = CC(O)O + methanol (CO),exchange of groups with methane,0.314
OCC(O)O + chlorine (ClCl) = OC(O)C(O)Cl + hydrogen chloride (Cl),chlorination of a saturated carbon,-1.411
OCC(O)S = O=C(S)CO + hydrogen ([H][H]),loss of hydrogen from the alcohol,0.485
OCC(O)S = OC=CS + water (O),loss of water,0.267
OCC(O)S + methane (C) = CC(O)S + methanol (CO),exchange of groups with methane,0.297
OCC(O)S = O=CC(O)S + hydrogen ([H][H]),loss of hydrogen from the alcohol,0.839
OCCC(F)F + methane (C) = CCC(F)F + methanol (CO),exchange of groups with methane,0.242
OCCC(F)F + chlorine (ClCl) = OCC(Cl)C(F)F + hydrogen chloride (Cl),chlorination of a saturated carbon,-1.199
OCCC(F)F + chlorine (ClCl) = OCCC(F)(F)Cl + hydrogen chloride (Cl),chlorination of a saturated carbon,-1.278
OCCC(F)F = C=CC(F)F + water (O),loss of water,0.493
OCCC(O)O + chlorine (ClCl) = OC(O)CC(O)Cl + hydrogen chloride (Cl),chlorination of a saturated carbon,-1.490
OCCC(O)O = O=CCC(O)O + hydrogen ([H][H]),loss of hydrogen from the alcohol,0.799
OCCC(O)O + methane (C) = CCC(O)O + methanol (CO),exchange of groups with methane,0.329
OCCC(O)O = O=C(O)CCO + hydrogen ([H][H]),loss of hydrogen from the alcohol,0.070